Distorted molecules: computed positions (Å), displacements from the relaxed shape (Å), forces (eV/Å, ±0.009) and work on the way back, half of force times distance (eV); atoms in the order of the SMILES, hydrogens last

O=C[C@H](/C=C/C(F)F)C(F)F

17
positions, displacements, forces, work
O 1.512 -2.326 -0.078 0.076 0.021 0.212 -6.787 1.169 -3.448 0.611
C 0.309 -2.044 -0.710 -0.069 0.078 0.109 7.611 -5.697 1.318 0.413
C -0.186 -0.714 -0.598 0.158 0.075 0.085 -9.015 -5.291 -11.306 1.391
C 0.244 0.125 0.231 -0.077 0.015 -0.080 7.748 10.230 10.683 0.649
C 0.719 1.490 0.038 0.104 0.107 -0.025 -3.262 -8.051 -0.573 0.593
C 1.303 2.230 1.058 0.058 -0.026 -0.030 1.348 3.408 1.606 0.029
F 0.291 3.347 1.138 -0.137 0.038 -0.226 2.355 -1.665 1.085 0.316
F 2.484 2.830 0.575 0.081 0.049 -0.032 -1.441 -0.357 0.733 0.079
C -1.804 -1.017 -0.332 -0.006 0.012 -0.020 -0.498 5.801 -3.053 -0.067
F -1.879 -1.751 0.652 -0.014 -0.014 -0.191 -0.183 -2.624 6.639 0.614
F -2.432 -1.734 -1.231 -0.029 0.039 0.044 -0.342 -0.694 -3.319 0.082
H -0.202 -2.979 -1.438 -0.078 -0.104 0.006 1.274 3.060 2.257 0.202
H -0.375 -0.287 -1.713 -0.018 0.035 -0.041 0.898 -0.819 1.987 0.063
H 0.494 -0.339 1.302 -0.059 -0.014 0.027 -0.445 1.106 -2.193 0.024
H 0.329 1.871 -0.853 -0.086 0.021 0.042 0.308 1.307 -1.317 0.027
H 1.651 1.704 2.044 0.187 -0.036 0.023 -1.487 1.321 -1.637 0.182
H -2.455 0.024 -0.305 -0.091 0.132 -0.123 1.919 -2.207 0.537 0.266

Sum of the work: 5.474 eV. Energy above the relaxed shape: 5.633 eV

CO/C(CNC(C)=O)=N\Cc1ccncc1

31
positions, displacements, forces, work
C 1.676 1.811 -3.000 0.027 -0.052 -0.008 -0.480 5.129 -0.682 0.137
O 0.719 1.830 -1.991 0.066 0.155 -0.003 -0.641 -5.615 0.925 0.458
C 0.723 0.386 -1.395 0.010 -0.199 -0.204 -4.317 6.537 5.773 1.261
C 1.950 -0.460 -1.403 0.106 -0.076 -0.009 -4.464 1.434 0.983 0.296
N 1.717 -1.400 -0.352 0.007 0.078 0.125 2.152 -2.083 -1.420 0.162
C 2.601 -2.474 -0.469 -0.076 -0.052 -0.070 0.666 1.556 2.878 0.166
C 2.404 -3.501 0.651 -0.051 0.009 0.031 -1.661 -0.773 -0.604 -0.030
O 3.602 -2.422 -1.182 -0.065 -0.037 -0.070 -1.519 -0.493 0.247 -0.050
N -0.146 0.377 -0.348 0.012 -0.004 -0.053 5.366 -4.667 -3.565 -0.136
C -1.131 1.221 -0.115 0.091 -0.139 0.047 -4.938 6.744 -2.885 0.761
C -2.088 1.029 1.038 0.034 -0.028 0.033 -1.962 -0.725 -1.315 0.045
C -3.564 1.601 1.035 -0.164 -0.003 -0.028 7.775 -8.671 8.658 0.746
C -4.261 1.398 2.133 -0.060 0.051 -0.034 3.068 -2.951 0.841 0.182
N -3.749 0.518 3.139 0.071 -0.076 -0.065 -7.368 3.896 0.822 0.436
C -2.637 0.063 3.174 -0.045 -0.011 0.035 7.156 -3.263 -3.268 0.200
C -1.697 0.132 1.953 0.020 -0.139 -0.124 -11.038 4.549 2.852 0.603
H 1.366 2.799 -3.515 -0.052 -0.018 -0.061 1.182 -1.347 0.226 0.026
H 1.626 1.084 -3.765 0.023 0.006 -0.021 0.022 -1.253 -0.314 0.000
H 2.610 1.994 -2.486 -0.036 0.089 0.073 0.779 -0.406 -0.736 0.059
H 1.834 -0.676 -2.401 -0.017 0.069 0.025 0.700 -2.715 -2.464 0.130
H 2.751 0.187 -1.425 -0.051 0.068 -0.182 2.225 1.013 1.047 0.118
H 0.868 -1.436 0.232 -0.030 0.032 0.114 0.713 0.454 -1.011 0.061
H 1.392 -3.543 1.197 -0.098 -0.107 0.079 1.445 0.354 -1.152 0.135
H 3.170 -3.609 1.387 -0.078 -0.156 0.024 0.748 0.882 0.387 0.093
H 2.549 -4.399 0.093 0.014 0.073 -0.029 -0.411 -1.177 -0.199 0.043
H -0.781 2.341 -0.082 0.020 -0.020 -0.049 -0.138 -1.579 0.180 -0.010
H -1.843 1.403 -1.110 -0.025 0.005 -0.032 1.525 -0.683 1.963 0.052
H -3.688 2.167 0.376 0.088 -0.052 0.119 -2.747 8.444 -9.896 0.929
H -5.176 1.825 2.186 0.024 0.064 -0.038 -2.844 0.799 1.051 0.029
H -2.251 -0.593 3.961 0.041 -0.058 -0.022 -0.561 0.296 0.269 0.023
H -0.837 -0.154 1.994 -0.100 0.028 -0.088 9.564 -3.681 0.411 0.548

Sum of the work: 7.474 eV. Energy above the relaxed shape: 7.479 eV